Geometry, computed (isolated molecules, Å, at the energy minimum)

**CN(C)c1csc([N+](=O)[O-])n1, C5H7N3O2S**

18
C5H7N3O2S
C 2.119 0.801 0.809
N 0.921 0.878 0.004
C 0.177 2.122 0.129
C 0.181 -0.281 -0.067
C 0.561 -1.531 0.386
S -0.628 -2.697 -0.005
C -1.541 -1.440 -0.699
N -2.841 -1.740 -1.284
O -3.484 -0.824 -1.753
O -3.176 -2.920 -1.247
N -1.044 -0.248 -0.681
H 2.763 0.004 0.440
H 1.902 0.617 1.869
H 2.658 1.740 0.722
H 0.852 2.949 -0.076
H -0.243 2.248 1.134
H -0.633 2.135 -0.592
H 1.456 -1.813 0.912

Rotational constants (GHz): 2.010, 0.640, 0.491

**CN(C)c1nc(C#N)cs1, C6H7N3S**

17
C6H7N3S
C -1.963 1.164 -0.682
N -1.220 0.216 0.120
C -1.838 -1.077 0.358
C 0.138 0.240 0.061
N 0.902 -0.730 0.485
C 2.222 -0.371 0.345
C 3.247 -1.279 0.761
N 4.095 -1.995 1.090
C 2.479 0.850 -0.199
S 0.995 1.630 -0.575
H -1.919 0.931 -1.751
H -1.577 2.170 -0.526
H -3.001 1.150 -0.361
H -1.793 -1.716 -0.529
H -1.322 -1.577 1.170
H -2.878 -0.914 0.631
H 3.432 1.306 -0.396

Rotational constants (GHz): 2.313, 0.788, 0.594